Geometry (calculated, isolated molecules, Å, at the energy minimum)

Nc1ccc([C@H](N)C(=O)NCc2cccs2)cc1, C13H15N3OS

Rotational constants (GHz): 0.461, 0.373, 0.255

33
Nc1ccc([C@H](N)C(=O)NCc2cccs2)cc1 C13H15N3OS
S -3.1708 -1.0312 0.2726
H -0.5467 2.6579 -3.4057
O 1.0608 -0.2505 2.6078
N 0.4097 2.7208 -3.0989
C 1.5903 -0.2737 -0.3868
C 2.2345 0.9600 -0.4114
H -4.0529 0.8217 -1.0455
H -1.1305 -1.1736 3.3243
C 0.1290 0.5059 -2.1518
H 0.0037 -1.4300 -1.2615
C 0.5296 -0.4851 -1.2681
C 1.9601 -1.3090 0.6511
H 2.3239 -3.3238 0.7075
C -1.3663 -1.5964 2.3509
H 2.3587 2.9060 -1.3035
C -2.6495 1.4519 0.5294
N 1.8944 -2.6541 0.0828
C -2.0853 -0.5703 1.5260
H 2.4037 -2.6804 -0.7905
C 0.7774 1.7418 -2.1726
C 0.9441 -1.1384 1.7815
H -0.6999 0.3249 -2.8242
H -2.6454 2.5205 0.3803
H 3.0454 1.1507 0.2791
H 0.6414 3.6596 -2.8208
H 2.9331 -1.0481 1.0734
H -0.1335 -2.5821 0.9115
H -1.9765 -2.4853 2.4984
C -3.3859 0.5904 -0.2326
C -1.8986 0.7847 1.5358
N -0.1124 -1.9893 1.7279
C 1.8408 1.9555 -1.2946
H -1.2266 1.2691 2.2282

C#C[C@H](N)C(=O)OC, C5H7NO2

Rotational constants (GHz): 3.192, 1.500, 1.192

15
C#C[C@H](N)C(=O)OC C5H7NO2
H -2.2568 1.1088 -1.8581
C 1.2421 -1.0511 0.7932
N 1.1619 1.3092 1.5070
H 1.6793 0.6130 -0.3934
O -0.4894 0.1243 -1.3902
C -1.8175 0.1181 -1.9313
O -1.3603 0.7934 0.5712
H -2.4372 -0.5910 -1.3894
H -1.7063 -0.1797 -2.9670
H 1.6161 -3.1926 1.4358
C 1.0045 0.3545 0.4223
H 0.3581 1.2365 2.1193
C 1.4422 -2.1890 1.1366
H 1.9844 1.0796 2.0472
C -0.4212 0.4659 -0.1030

C#C[C@H](N)C(=O)OCC(C)=O, C7H9NO3

Rotational constants (GHz): 1.986, 0.698, 0.586

20
C#C[C@H](N)C(=O)OCC(C)=O C7H9NO3
H 0.4653 2.7624 1.3575
C -0.9642 0.4325 1.8666
H -1.9122 -1.2631 -2.4060
C 1.4130 -1.0629 -1.3257
H 2.0724 -0.3104 -1.7509
H 1.0433 0.0830 2.3365
H -1.3014 -1.6414 -0.7671
O 0.3972 -1.4857 -3.3917
C 0.1981 -1.2061 -2.2329
C 0.4625 0.7755 1.7276
O 1.0973 -0.7422 0.0336
C -1.1717 -1.0183 -1.6516
N 0.8055 2.1412 2.0816
H -3.1741 -0.0193 2.0967
C 0.8481 0.5511 0.2723
H -1.2972 0.0173 -1.3341
H 0.3506 2.3951 2.9475
C -2.1395 0.1927 1.9850
H 1.9246 -2.0205 -1.2880
O 0.8820 1.4190 -0.5569